## Conformers, calculated (gas phase, atoms numbered as in the SMILES, hydrogens last, ±0.004 eV)

### O=C(CC(=O)C1CCC1)C1CCC1

| conformer | shape | relative energy (eV) |
| --- | --- | --- |
| 1 | O1-C2-C3-C4 -91°; C2-C3-C4-O5 -91°; C3-C4-C6-C7 74°; O1-C2-C10-C11 -105° | 0.000 |
| 2 | O1-C2-C3-C4 92°; C2-C3-C4-O5 106°; C3-C4-C6-C7 -83°; O1-C2-C10-C11 -100° | 0.014 |
| 3 | O1-C2-C3-C4 64°; C2-C3-C4-O5 102°; C3-C4-C6-C7 -72°; O1-C2-C10-C11 -7° | 0.024 |
| 4 | O1-C2-C3-C4 -107°; C2-C3-C4-O5 -108°; C3-C4-C6-C7 -113°; O1-C2-C10-C11 -42° | 0.049 |
| 5 | O1-C2-C3-C4 -78°; C2-C3-C4-O5 -119°; C3-C4-C6-C7 -98°; O1-C2-C10-C11 13° | 0.055 |

### C=C[C@H](Cc1ccccc1)O/C=C\c1cccs1

| conformer | shape | relative energy (eV) |
| --- | --- | --- |
| 1 | C1-C2-C3-C4 -111°; C2-C3-C4-C5 -58°; C3-C4-C5-C6 -82°; C2-C3-O11-C12 -165°; C3-O11-C12-C13 -158° | 0.000 |
| 2 | C1-C2-C3-C4 -118°; C2-C3-C4-C5 -174°; C3-C4-C5-C6 119°; C2-C3-O11-C12 -65°; C3-O11-C12-C13 -151° | 0.016 |
| 3 | C1-C2-C3-C4 -113°; C2-C3-C4-C5 -178°; C3-C4-C5-C6 -84°; C2-C3-O11-C12 -138°; C3-O11-C12-C13 -159° | 0.022 |
| 4 | C1-C2-C3-C4 -114°; C2-C3-C4-C5 68°; C3-C4-C5-C6 81°; C2-C3-O11-C12 -68°; C3-O11-C12-C13 -177° | 0.024 |